Tautomers (computed, gas phase, 298.15 K, from a machine-learned potential, ±0.02 eV)

tautomer A,tautomer B,ΔH (A to B) (eV),ΔG (A to B) (eV)
CS(=O)(=O)C(N)C(=O)NCC=O,CS(=O)(=O)C(N)C(O)=NCC=O,0.556,0.571
CS(=O)(=O)C(N)C(=O)NCC=O,CS(=O)(=O)C(N)=C(O)NC=CO,1.016,0.997
CS(=O)(=O)C(N)C(=O)NCC=O,CS(=O)(=O)C(=N)C(O)NC=CO,1.470,1.487
CS(=O)(=O)C(N)C(=O)NCC=O,CS(=O)(=O)C(N)C(=O)NC=CO,0.232,0.244
CS(=O)(=O)C(N)C(=O)NCCN,CS(=O)(=O)C(=N)C(O)NCCN,1.191,1.211
CS(=O)(=O)C(N)C(=O)NCCN,CS(=O)(=O)C(N)=C(O)NCCN,0.730,0.754
CS(=O)(=O)C(N)C(=O)NCCN,CS(=O)(=O)C(N)C(O)=NCCN,0.590,0.646
CS(=O)(=O)C(N)C(=O)NCCO,CS(=O)(=O)C(N)C(O)=NCCO,0.666,0.649
CS(=O)(=O)C(N)C(=O)NCCO,CS(=O)(=O)C(=N)C(O)NCCO,1.197,1.229
CS(=O)(=O)C(N)C(=O)NCCO,CS(=O)(=O)C(N)=C(O)NCCO,0.696,0.670
CS(=O)(=O)C(N)C(=O)NCCl,CS(=O)(=O)C(=N)C(O)NCCl,1.104,1.117
CS(=O)(=O)C(N)C(=O)NCCl,CS(=O)(=O)C(N)=C(O)NCCl,0.557,0.583
CS(=O)(=O)C(N)C(=O)NCCl,CS(=O)(=O)C(N)C(O)=NCCl,0.590,0.607
CS(=O)(=O)C(N)C(=O)NCF,CS(=O)(=O)C(N)=C(O)NCF,0.548,0.569
CS(=O)(=O)C(N)C(=O)NCF,CS(=O)(=O)C(N)C(O)=NCF,0.616,0.616
CS(=O)(=O)C(N)C(=O)NCF,CS(=O)(=O)C(=N)C(O)NCF,1.050,1.052
CS(=O)(=O)C(N)C(=O)NCO,CS(=O)(=O)C(N)=C(O)NCO,0.884,0.920
CS(=O)(=O)C(N)C(=O)NCO,CS(=O)(=O)C(N)C(O)=NCO,0.713,0.713
CS(=O)(=O)C(N)C(=O)NCO,CS(=O)(=O)C(=N)C(O)NCO,1.118,1.126
CS(=O)(=O)CNC(=O)C(N)Br,CS(=O)(=O)CNC(O)C(=N)Br,1.032,1.050
CS(=O)(=O)CNC(=O)C(N)Br,CS(=O)(=O)CNC(O)=C(N)Br,1.021,1.032
CS(=O)(=O)CNC(=O)C(N)Br,CS(=O)(=O)CN=C(O)C(N)Br,0.551,0.568
CS(=O)(=O)CNC(=O)C(N)C(=O)O,CS(=O)(=O)CNC(=O)C(=N)C(O)O,0.973,0.945
CS(=O)(=O)CNC(=O)C(N)C(=O)O,CS(=O)(=O)CN=C(O)C(N)=C(O)O,0.883,0.925
CS(=O)(=O)CNC(=O)C(N)C(=O)O,CS(=O)(=O)CN=C(O)C(=N)C(O)O,1.455,1.418
CS(=O)(=O)CNC(=O)C(N)C(=O)O,CS(=O)(=O)CNC(O)=C(N)C(=O)O,0.371,0.382
CS(=O)(=O)CNC(=O)C(N)C(F)(F)F,CS(=O)(=O)CN=C(O)C(N)C(F)(F)F,0.553,0.558
CS(=O)(=O)CNC(=O)C(N)C(F)(F)F,CS(=O)(=O)CNC(O)C(=N)C(F)(F)F,1.129,1.140
CS(=O)(=O)CNC(=O)C(N)C(F)(F)F,CS(=O)(=O)CNC(O)=C(N)C(F)(F)F,0.990,0.992
CS(=O)(=O)CNC(=O)C(N)C(N)=O,CS(=O)(=O)CN=C(O)C(N)=C(N)O,1.035,1.063
CS(=O)(=O)CNC(=O)C(N)C(N)=O,CS(=O)(=O)CNC(=O)C(=N)C(N)O,1.007,1.007
CS(=O)(=O)CNC(=O)C(N)C(N)=O,CS(=O)(=O)CN=C(O)C(=N)C(N)O,1.510,1.527
CS(=O)(=O)CNC(=O)C(N)C(N)=O,CS(=O)(=O)CNC(O)C(=N)C(=N)O,1.606,1.610
CS(=O)(=O)CNC(=O)C(N)C=O,CS(=O)(=O)CNC(O)=C(N)C=O,0.545,0.572
CS(=O)(=O)CNC(=O)C(N)C=O,CS(=O)(=O)CNC(=O)C(N)=CO,-0.050,-0.033
CS(=O)(=O)CNC(=O)C(N)C=O,CS(=O)(=O)CNC(O)C(=N)C=O,1.190,1.175
CS(=O)(=O)CNC(=O)C(N)C=O,CS(=O)(=O)CNC(=O)C(=N)CO,0.324,0.331
CS(=O)(=O)CNC(=O)C(N)CN,CS(=O)(=O)CNC(O)C(=N)CN,1.004,0.995
CS(=O)(=O)CNC(=O)C(N)CN,CS(=O)(=O)CN=C(O)C(N)CN,0.557,0.566
CS(=O)(=O)CNC(=O)C(N)CN,CS(=O)(=O)CNC(O)C(N)=CN,1.005,1.020
CS(=O)(=O)CNC(=O)C(N)CN,CS(=O)(=O)CNC(O)=C(N)CN,0.922,0.952